**Computed effects of one substituent (isolated molecules, 298.15 K, from a machine-learned potential, ±2 kJ/mol)**

Bond dissociation enthalpy:

substituent: molecule | product | bond dissociation enthalpy (kJ/mol)
cyanomethyl: N#CCCC([SiH3])CN | N#CCCC([SiH3])[CH]N + [H] | 376.3
H: CC([SiH3])CN | CC([SiH3])[CH]N + [H] | 381.1
4-chlorophenyl: NCC([SiH3])Cc1ccc(Cl)cc1 | N[CH]C([SiH3])Cc1ccc(Cl)cc1 + [H] | 381.3
4-pyridyl: NCC([SiH3])Cc1ccncc1 | N[CH]C([SiH3])Cc1ccncc1 + [H] | 381.4
hydroxymethyl: NCC([SiH3])CCO | N[CH]C([SiH3])CCO + [H] | 382.2
acetamido: CC(=O)NCC([SiH3])CN | CC(=O)NCC([SiH3])[CH]N + [H] | 388.9

isopropenyl: C#CCCCCC(=C)C | C#CCC[CH2] + [CH2]C(=C)C | 319.8
methylthio: C#CCCCCSC | C#CCC[CH2] + [CH2]SC | 343.0
acetyl: C#CCCCCC(C)=O | C#CCC[CH2] + [CH2]C(C)=O | 353.1
cyclopropyl: C#CCCCCC1CC1 | C#CCC[CH2] + [CH2]C1CC1 | 361.5
methoxycarbonyl: C#CCCCCC(=O)OC | C#CCC[CH2] + [CH2]C(=O)OC | 361.7
carboxy: C#CCCCCC(=O)O | C#CCC[CH2] + [CH2]C(=O)O | 361.8
hydroxy: C#CCCCCO | C#CCC[CH2] + [CH2]O | 363.1
2-hydroxyethyl: C#CCCCCCCO | C#CCC[CH2] + [CH2]CCO | 371.8
isopropyl: C#CCCCCC(C)C | C#CCC[CH2] + [CH2]C(C)C | 371.9
chloro: C#CCCCCCl | C#CCC[CH2] + [CH2]Cl | 373.0
allyl: C#CCCCCCC=C | C#CCC[CH2] + [CH2]CC=C | 373.8
2-oxopropyl: C#CCCCCCC(C)=O | C#CCC[CH2] + [CH2]CC(C)=O | 374.4
H: C#CCCCC | C#CCC[CH2] + [CH3] | 374.8
fluoromethyl: C#CCCCCCF | C#CCC[CH2] + [CH2]CF | 377.7
cyanomethyl: C#CCCCCCC#N | C#CCC[CH2] + [CH2]CC#N | 380.4
nitro: C#CCCCC[N+](=O)[O-] | C#CCC[CH2] + [CH2][N+](=O)[O-] | 382.8
trifluoromethyl: C#CCCCCC(F)(F)F | C#CCC[CH2] + [CH2]C(F)(F)F | 389.4
methylsulfonyl: C#CCCCCS(C)(=O)=O | C#CCC[CH2] + [CH2]S(C)(=O)=O | 390.8

Hydrolysis of the C(=O)-N bond with O:

substituent: molecule | product | reaction enthalpy (kJ/mol)
fluoro: C[Si](C)(C)CN(C=O)CF | C[Si](C)(C)CNCF + O=CO | 25.8
trifluoromethyl: C[Si](C)(C)CN(C=O)CC(F)(F)F | C[Si](C)(C)CNCC(F)(F)F + O=CO | 32.5
2-oxopropyl: CC(=O)CCN(C=O)C[Si](C)(C)C | CC(=O)CCNC[Si](C)(C)C + O=CO | 36.6
methoxy: COCN(C=O)C[Si](C)(C)C | COCNC[Si](C)(C)C + O=CO | 37.3
H: CN(C=O)C[Si](C)(C)C | CNC[Si](C)(C)C + O=CO | 41.0
4-methoxyphenyl: COc1ccc(CN(C=O)C[Si](C)(C)C)cc1 | COc1ccc(CNC[Si](C)(C)C)cc1 + O=CO | 43.0